Calculated isomers (isolated molecules, 298.15 K, machine-learned potential, ±0.3 kcal/mol)

**C4H7F3N2O2**

isomer: ΔH relative to the lowest isomer listed (kcal/mol)
CCNC(=O)NOC(F)(F)F: 35.1
CNC(=O)[C@@H](N)OC(F)(F)F: 6.4
COCNC(=O)NC(F)(F)F: 10.2
NCOC(=O)NCC(F)(F)F: 0.0
NCOC(=O)[C@@H](N)C(F)(F)F: 10.2
N[C@@H](C(=O)NCO)C(F)(F)F: 7.1
NC(N)C(=O)OCC(F)(F)F: 12.9
NCC(=O)NCOC(F)(F)F: 7.2
N[C@@H](O)C(=O)NCC(F)(F)F: 1.2

**C10H10BClO4**

O=C1OC[C@@H](c2ccc(Cl)cc2)[C@@H]1B(O)O: 0.0
O=C1OC[C@@H](c2ccc(Cl)cc2)[C@H]1B(O)O: 0.2

**C15H19F4NOS3**

C[C@@H]1[C@@H](S)CS[C@@H]2[C@@]1(C#N)CC[C@@H]1[C@@H](F)SCC[C@@]12OC(F)(F)F: 4.6
C[C@@H]1[C@@H](S)CS[C@H]2[C@]1(C#N)CC[C@H]1[C@@H](F)SCC[C@]12OC(F)(F)F: 3.7
C[C@@H]1[C@@H](S)CS[C@H]2[C@]1(C#N)CC[C@@H]1[C@H](F)SCC[C@@]12OC(F)(F)F: 3.4
C[C@@H]1[C@@H](S)CS[C@@H]2[C@]1(C#N)CC[C@@H]1[C@H](F)SCC[C@@]12OC(F)(F)F: 0.0

**C11H17N5O5**

CC(=O)[C@@](NN)(OC(=O)O[C@@H]1CCCNC1)c1ncon1: 4.6
CC(=O)[C@@](NN)(OC(=O)O[C@H]1CCCNC1)c1ncon1: 0.0